Dissociation curves (calculated, isolated molecules, molecules kept rigid in the shapes that they have in contact, zero with the same shapes far apart, from a machine-learned potential, ±0.004 eV)

CBN and O, H···O:

distance (Å): interaction energy (eV)
- 1.72: -0.054
- 1.92: -0.143
- 2.12: -0.162
- 2.32: -0.152
- 2.52: -0.133
- 2.82: -0.102
- 3.12: -0.077
- 3.62: -0.048
- 4.12: -0.032
- 5.12: -0.016
- 6.12: -0.009
- 8.12: -0.004

CC(=O)[C@@H](O)Cl and N#Cc1ccccc1, Cl···C:

- 3.22: -0.188
- 3.42: -0.277
- 3.62: -0.299
- 3.82: -0.285
- 4.02: -0.255
- 4.32: -0.202
- 4.62: -0.154
- 5.12: -0.093
- 5.62: -0.056
- 6.62: -0.021
- 7.62: -0.008
- 9.62: -0.001

C#CCC(=O)S and CCl, S···Cl:

- 3.51: -0.077
- 3.71: -0.172
- 3.91: -0.193
- 4.11: -0.181
- 4.31: -0.157
- 4.61: -0.120
- 4.91: -0.090
- 5.41: -0.055
- 5.91: -0.036
- 6.91: -0.017
- 7.91: -0.009
- 9.91: -0.003